Computed reaction enthalpies from bond strengths (isolated molecules, 298.15 K, bond dissociation enthalpies in kcal/mol, machine-learned potential, ±0.5 kcal/mol)

C=CCOCC=CCN + Br → NCBr + C=CCOCC=C; broken C-C in C=CCOCC=CCN 93.8, Br-H in Br 87.2; formed C-Br in NCBr 68.1, C-H in C=CCOCC=C 111.3; ΔH 181.0 - 179.4 = 1.6 kcal/mol

C=CCOCC=CO + F → OC=CF + C=CCOC; broken C-C in C=CCOCC=CO 101.5, F-H in F 136.3; formed C-F in OC=CF 123.4, C-H in C=CCOC 96.3; ΔH 237.8 - 219.7 = 18.1 kcal/mol

C=CCOCC=CS + OO → C=CCOO + OCC=CS; broken O-C in C=CCOCC=CS 68.6, O-O in OO 50.1; formed O-O in C=CCOO 44.6, C-O in OCC=CS 76.6; ΔH 118.7 - 121.2 = -2.5 kcal/mol